Calculated bond dissociation enthalpies of CC(=O)CC(=O)C#N (gas phase, 298.15 K, ±0.02 eV)

bond: radicals formed, bond dissociation enthalpy (eV)
- C-C: methyl radical ([CH3]) + N#CC(=O)C[C]=O, 3.739
- C-C: acetyl radical (C[C]=O) + [CH2]C(=O)C#N, 3.221
- C-C: [CH2]C(C)=O + N#C[C]=O, 3.430
- C-C: CC(=O)C[C]=O + [C]#N, 4.521
- C-H: [CH2]C(=O)CC(=O)C#N + hydrogen atom ([H]), 4.184
- C-H: CC(=O)[CH]C(=O)C#N + hydrogen atom ([H]), 3.948